Computed dissociation curves (gas phase, molecules kept rigid in the shapes that they have in contact, zero with the same shapes far apart, ±0.4 kJ/mol):

**C1CCCC1 and OCCO, C···O**

distance (Å): energy (kJ/mol)
3.24: -6
3.44: -10
3.64: -11
3.84: -11
4.04: -9
4.34: -7
4.64: -5
5.14: -3
5.64: -2
6.64: -1
7.64: 0
9.64: 0

**N=CF and Br, N···Br**

2.96: -10
3.16: -21
3.36: -24
3.56: -22
3.76: -19
4.06: -15
4.36: -11
4.86: -6
5.36: -4
6.36: -2
7.36: -1
9.36: 0

**N#CC[P@@H]CCl and C1CCOC1, P···O**

3.16: -14
3.36: -21
3.56: -23
3.76: -22
3.96: -20
4.26: -16
4.56: -13
5.06: -8
5.56: -6
6.56: -3
7.56: -2
9.56: -1

**O=C/C=C/CO and S, O···S**

3.03: -6
3.23: -14
3.43: -16
3.63: -15
3.83: -13
4.13: -10
4.43: -8
4.93: -5
5.43: -3
6.43: -1
7.43: -1
9.43: 0